Isomers of C14H20N4O2S, computed (gas phase, 298.15 K, ±0.013 eV)

isomer                                            enthalpy above the lowest of these (eV)
O=C(Oc1c[nH]nn1)[C@@]12CCC[C@@H]3CCS[C@@]31CCCN2  0.000
O=C(Oc1c[nH]nn1)[C@@]12CCC[C@@H]3CCS[C@]31CCCN2   0.159
O=C(Oc1c[nH]nn1)[C@@]12CCC[C@H]3CCS[C@]31CCCN2    0.227
O=C(Oc1c[nH]nn1)[C@@]12CCC[C@H]3CCS[C@@]31CCCN2   1.043